Electron affinities of radicals (calculated, isolated molecules, 298.15 K, ±0.02 eV):

| radical | anion | electron affinity (eV) |
| --- | --- | --- |
| [NH]CC1CCCC(O)N1 | [NH-]CC1CCCC(O)N1 | 1.100 |
| NCC1CCCC(O)[N]1 | NCC1CCCC(O)[N-]1 | 1.442 |
| N#CCNC(=O)[CH]N | N#CCNC(=O)[CH-]N | 1.533 |
| N#C[CH]NC(=O)CN | N#C[CH-]NC(=O)CN | 1.695 |
| [CH2]C(=O)OC1CCCC(CO)N1 | [CH2-]C(=O)OC1CCCC(CO)N1 | 2.015 |
| CC(=O)OC1CCCC(C[O])N1 | CC(=O)OC1CCCC(C[O-])N1 | 2.069 |
| [CH2]C(=O)Nc1cccc(C=CCO)c1 | [CH2-]C(=O)Nc1cccc(C=CCO)c1 | 2.070 |
| c1ccc(C[N]c2csnn2)cc1 | c1ccc(C[N-]c2csnn2)cc1 | 2.160 |
| NCC1CCCC([O])N1 | NCC1CCCC([O-])N1 | 2.301 |
| CC(=O)Nc1cccc(C=CC[O])c1 | CC(=O)Nc1cccc(C=CC[O-])c1 | 2.448 |
| [O]Cc1cccnc1-c1ccccc1 | [O-]Cc1cccnc1-c1ccccc1 | 2.495 |
| [CH2]S(=O)(=O)CC(=O)OCC(C)(C)C | [CH2-]S(=O)(=O)CC(=O)OCC(C)(C)C | 2.536 |
| C#CC(=O)C=CC([O])COC | C#CC(=O)C=CC([O-])COC | 2.635 |
| COC1=C[N]C(=O)N=C1N | COc1c[n-]c(=O)nc1N | 2.692 |
| CS(=O)(=O)[CH]SCS(C)(=O)=O | CS(=O)(=O)[CH-]SCS(C)(=O)=O | 2.893 |
| CC(=O)c1ccc(C(N)=O)cc1[S] | CC(=O)c1ccc(C(N)=O)cc1[S-] | 2.954 |
| [CH2]S(=O)(=O)CSCS(C)(=O)=O | [CH2-]S(=O)(=O)CSCS(C)(=O)=O | 2.961 |
| CC(=O)[N]c1cccc(C=CCO)c1 | CC(=O)[N-]c1cccc(C=CCO)c1 | 3.017 |
| CC(C)(C)COC(=O)[CH]S(C)(=O)=O | CC(C)(C)COC(=O)[CH-]S(C)(=O)=O | 3.222 |
| COc1c[nH]c(=O)nc1[NH] | COc1c[nH]c(=O)nc1[NH-] | 3.247 |
| CC(=O)c1ccc(C([NH])=O)cc1S | CC(=O)c1ccc(C([NH-])=O)cc1S | 3.405 |
| N#CC[N]C(=O)CN | N#CC[N-]C(=O)CN | 3.552 |
| [C]#CC(=O)C=CC(O)COC | [C-]#CC(=O)C=CC(O)COC | 3.842 |